## Calculated bond strengths (isolated molecules, 298.15 K, some bonds left out, ±0.5 kcal/mol)

### c1ccc(CCSCC2CC2)cc1

bond  radicals formed                               bond dissociation enthalpy (kcal/mol)
C-H   [c]1ccc(CCSCC2CC2)cc1 + hydrogen atom, [H]    112.9
C-H   [c]1cccc(CCSCC2CC2)c1 + hydrogen atom, [H]    112.5
C-H   [c]1ccccc1CCSCC1CC1 + hydrogen atom, [H]      112.5
C-H   [CH]1CC1CSCCc1ccccc1 + hydrogen atom, [H]     108.4
C-H   c1ccc(CCSC[C]2CC2)cc1 + hydrogen atom, [H]    107.3
C-C   phenyl radical, [c]1ccccc1 + [CH2]CSCC1CC1    102.7
C-H   [CH](Cc1ccccc1)SCC1CC1 + hydrogen atom, [H]   94.2
C-H   [CH](SCCc1ccccc1)C1CC1 + hydrogen atom, [H]   91.9
C-C   [CH2]SCCc1ccccc1 + [CH]1CC1                   91.9
C-H   [CH](CSCC1CC1)c1ccccc1 + hydrogen atom, [H]   87.7
C-S   [CH2]Cc1ccccc1 + [S]CC1CC1                    75.2
C-S   [S]CCc1ccccc1 + [CH2]C1CC1                    71.9
C-C   benzyl radical, [CH2]c1ccccc1 + [CH2]SCC1CC1  71.1

### CC#Cc1ccc(C)cc1

bond  radicals formed                           bond dissociation enthalpy (kcal/mol)
C-C   [C]#CC + Cc1cc[c]cc1                      139.8
C-C   methyl radical, [CH3] + [C]#Cc1ccc(C)cc1  122.4
C-H   CC#Cc1[c]cc(C)cc1 + hydrogen atom, [H]    113.6
C-H   CC#Cc1c[c]c(C)cc1 + hydrogen atom, [H]    112.6
C-C   CC#Cc1cc[c]cc1 + methyl radical, [CH3]    103.5
C-H   [CH2]c1ccc(C#CC)cc1 + hydrogen atom, [H]  88.4
C-H   [CH2]C#Cc1ccc(C)cc1 + hydrogen atom, [H]  88.1

### CC#CC(=O)C=CC(O)CF

bond  radicals formed                              bond dissociation enthalpy (kcal/mol)
C-C   methyl radical, [CH3] + [C]#CC(=O)C=CC(O)CF  125.2
C-C   [C]#CC + O=[C]C=CC(O)CF                      116.0
C-F   [CH2]C(O)C=CC(=O)C#CC + fluorine atom, [F]   113.3
C-H   CC#CC(=O)[C]=CC(O)CF + hydrogen atom, [H]    110.8
O-H   CC#CC(=O)C=CC([O])CF + hydrogen atom, [H]    109.0
C-H   CC#CC(=O)C=[C]C(O)CF + hydrogen atom, [H]    108.6
C-H   CC#CC(=O)C=CC(O)[CH]F + hydrogen atom, [H]   101.6
C-C   [CH]=CC(=O)C#CC + O[CH]CF                    97.8
C-C   CC#C[C]=O + [CH]=CC(O)CF                     95.9
C-H   [CH2]C#CC(=O)C=CC(O)CF + hydrogen atom, [H]  90.4
C-O   CC#CC(=O)C=C[CH]CF + hydroxyl radical, [OH]  79.8
C-H   CC#CC(=O)C=C[C](O)CF + hydrogen atom, [H]    67.5
C-C   CC#CC(=O)C=C[CH]O + [CH2]F                   60.6

### CSCOC(=O)C(N)NC(C)=O

bond  radicals formed                                bond dissociation enthalpy (kcal/mol)
N-H   CSCOC(=O)C(N)[N]C(C)=O + hydrogen atom, [H]    109.1
N-H   CSCOC(=O)C([NH])NC(C)=O + hydrogen atom, [H]   101.5
C-H   [CH2]C(=O)NC(N)C(=O)OCSC + hydrogen atom, [H]  98.4
C-O   CSC[O] + CC(=O)NC(N)[C]=O                      98.3
C-N   CSCOC(=O)C([NH])N + acetyl radical, C[C]=O     98.2
C-H   [CH2]SCOC(=O)C(N)NC(C)=O + hydrogen atom, [H]  94.8
C-H   CS[CH]OC(=O)C(N)NC(C)=O + hydrogen atom, [H]   94.1
C-C   CSCOC(=O)C(N)N[C]=O + methyl radical, [CH3]    89.2
C-C   CSCO[C]=O + CC(=O)N[CH]N                       85.8
C-O   [CH2]SC + CC(=O)NC(N)C([O])=O                  82.1
C-H   CSCOC(=O)[C](N)NC(C)=O + hydrogen atom, [H]    81.8
C-N   CSCOC(=O)[CH]N + CC([NH])=O                    78.9
C-S   methyl radical, [CH3] + CC(=O)NC(N)C(=O)OC[S]  73.5
C-N   CSCOC(=O)[CH]NC(C)=O + amino radical, [NH2]    72.7
C-S   C[S] + [CH2]OC(=O)C(N)NC(C)=O                  72.1

### NC1CNCCO1

bond  radicals formed                     bond dissociation enthalpy (kcal/mol)
N-H   [NH]C1CNCCO1 + hydrogen atom, [H]   102.7
C-H   NC1CNC[CH]O1 + hydrogen atom, [H]   96.9
C-H   N[C]1CNCCO1 + hydrogen atom, [H]    95.1
N-H   NC1C[N]CCO1 + hydrogen atom, [H]    95.0
C-H   NC1CN[CH]CO1 + hydrogen atom, [H]   92.9
C-H   NC1[CH]NCCO1 + hydrogen atom, [H]   92.6
C-N   amino radical, [NH2] + [CH]1CNCCO1  91.3

### CN(C)C(c1ccccc1)c1ccc(N)cc1

bond  radicals formed                                       bond dissociation enthalpy (kcal/mol)
C-H   CN(C)C(c1c[c]c(N)cc1)c1ccccc1 + hydrogen atom, [H]    113.0
C-H   CN(C)C(c1cc[c]cc1)c1ccc(N)cc1 + hydrogen atom, [H]    112.8
C-H   CN(C)C(c1[c]cccc1)c1ccc(N)cc1 + hydrogen atom, [H]    112.6
C-H   CN(C)C(c1[c]cc(N)cc1)c1ccccc1 + hydrogen atom, [H]    112.4
C-H   CN(C)C(c1c[c]ccc1)c1ccc(N)cc1 + hydrogen atom, [H]    112.3
C-N   CN(C)C(c1cc[c]cc1)c1ccccc1 + amino radical, [NH2]     104.1
C-H   [CH2]N(C)C(c1ccccc1)c1ccc(N)cc1 + hydrogen atom, [H]  93.4
N-H   CN(C)C(c1ccccc1)c1ccc([NH])cc1 + hydrogen atom, [H]   90.0
C-C   CN(C)[CH]c1ccccc1 + Nc1cc[c]cc1                       87.6
C-C   CN(C)[CH]c1ccc(N)cc1 + phenyl radical, [c]1ccccc1     87.0
C-H   CN(C)[C](c1ccccc1)c1ccc(N)cc1 + hydrogen atom, [H]    80.2
C-N   methyl radical, [CH3] + C[N]C(c1ccccc1)c1ccc(N)cc1    78.8
C-N   C[N]C + Nc1ccc([CH]c2ccccc2)cc1                       61.9

### CN=C(CCCl)S(C)=O

bond  radicals formed                            bond dissociation enthalpy (kcal/mol)
C-H   [CH2]S(=O)C(CCCl)=NC + hydrogen atom, [H]  101.1
C-H   CN=C(C[CH]Cl)S(C)=O + hydrogen atom, [H]   97.6
C-H   CN=C([CH]CCl)S(C)=O + hydrogen atom, [H]   90.1
C-H   [CH2]N=C(CCCl)S(C)=O + hydrogen atom, [H]  87.8
C-C   CN=[C]S(C)=O + [CH2]CCl                    87.6
C-Cl  [CH2]CC(=NC)S(C)=O + chlorine atom, [Cl]   85.4
C-C   [CH2]C(=NC)S(C)=O + [CH2]Cl                77.8
C-S   CN=C(CCCl)[S]=O + methyl radical, [CH3]    52.3
C-S   CN=[C]CCCl + C[S]=O                        49.3